Computed acidities (isolated molecules, 298.15 K, machine-learned potential, ±0.7 kcal/mol)

CCOCNc1ccc2c(NC(=O)c3ccccn3)[nH]cc2c1

{"ion_formed": "CCOCNc1ccc2c([N-]C(=O)c3ccccn3)[nH]cc2c1", "atom": "N", "deprotonation_enthalpy_kcal_per_mol": 340.4}
{"ion_formed": "CCOCNc1ccc2c(NC(=O)c3ccccn3)[n-]cc2c1", "atom": "N", "deprotonation_enthalpy_kcal_per_mol": 347.8}
{"ion_formed": "CCOC[N-]c1ccc2c(NC(=O)c3ccccn3)[nH]cc2c1", "atom": "N", "deprotonation_enthalpy_kcal_per_mol": 360.6}

CCOCOc1cc(C(=O)NC2CCOC(NN)C2)nnn1

{"ion_formed": "CCOCOc1cc(C(=O)[N-]C2CCOC(NN)C2)nnn1", "atom": "N", "deprotonation_enthalpy_kcal_per_mol": 345.7}
{"ion_formed": "CCOCOc1cc(C(=O)NC2CCOC(N[NH-])C2)nnn1", "atom": "N", "deprotonation_enthalpy_kcal_per_mol": 371.4}
{"ion_formed": "CCOCOc1cc(C(=O)NC2CCOC([N-]N)C2)nnn1", "atom": "N", "deprotonation_enthalpy_kcal_per_mol": 372.2}

CCOCOc1ccsc1CCO

{"ion_formed": "CCOCOc1ccsc1CC[O-]", "atom": "O", "deprotonation_enthalpy_kcal_per_mol": 364.3}

CCOCOc1nnnc(F)c1N

{"ion_formed": "CCOCOc1nnnc(F)c1[NH-]", "atom": "N", "deprotonation_enthalpy_kcal_per_mol": 341.1}

CCOCP(C)C1(F)CCC(C(=O)Nc2cccs2)CCO1

{"ion_formed": "CCOCP(C)C1(F)CCC(C(=O)[N-]c2cccs2)CCO1", "atom": "N", "deprotonation_enthalpy_kcal_per_mol": 336.4}
{"ion_formed": "CCOCP(C)C1(F)CC[C-](C(=O)Nc2cccs2)CCO1", "atom": "C", "deprotonation_enthalpy_kcal_per_mol": 361.0}